Bond strengths of [N-]=[N+]=NCc1ccco1 (computed, gas phase, 298.15 K, ±2 kJ/mol)

bond,radicals formed,bond dissociation enthalpy (kJ/mol)
C-N,[N]=[N+]=[N-] + [CH2]c1ccco1,232.6
C-C,[CH2]N=[N+]=[N-] + [c]1ccco1,428.6
C-H,[N-]=[N+]=N[CH]c1ccco1 + [H],335.8
C-H,[N-]=[N+]=NCc1[c]cco1 + [H],502.8
C-H,[N-]=[N+]=NCc1c[c]co1 + [H],503.0
C-H,[N-]=[N+]=NCc1cc[c]o1 + [H],502.1